Conformers of COC(=O)[C@@H]1COCCC[C@@H]1CN(C(N)=O)[C@@H]1CCC[C@H]1C(N)=O (calculated, gas phase, atoms numbered as in the SMILES, hydrogens last, from a machine-learned potential, ±0.1 kcal/mol)

conformer,shape,energy above the lowest (kcal/mol)
1,C1-O2-C3-O4 -2°; O2-C3-C5-C6 -54°; C10-C11-C12-N13 180°; C11-C12-N13-C14 120°; C12-N13-C14-N15 -7°; hydrogen bond N15-H···O4 2.04 Å,0.00
2,C1-O2-C3-O4 3°; O2-C3-C5-C6 -169°; C10-C11-C12-N13 82°; C11-C12-N13-C14 -96°; C12-N13-C14-N15 170°; hydrogen bond N15-H···O24 2.09 Å,1.18
3,C1-O2-C3-O4 0°; O2-C3-C5-C6 17°; C10-C11-C12-N13 76°; C11-C12-N13-C14 -85°; C12-N13-C14-N15 167°; hydrogen bond N15-H···O24 2.22 Å,2.16
4,C1-O2-C3-O4 2°; O2-C3-C5-C6 108°; C10-C11-C12-N13 52°; C11-C12-N13-C14 80°; C12-N13-C14-N15 -13°; hydrogen bond N23-H···O16 1.90 Å,3.78
5,C1-O2-C3-O4 -1°; O2-C3-C5-C6 -58°; C10-C11-C12-N13 67°; C11-C12-N13-C14 85°; C12-N13-C14-N15 -2°; hydrogen bond N15-H···O4 2.03 Å,4.52